Calculated conformers (isolated molecules, atoms numbered as in the SMILES, hydrogens last, ±0.1 kcal/mol):

CS(=O)(=O)C/C=C\CCc1ccccc1

{"conformer": "1", "shape": "C1-S2-C5-C6 62°; S2-C5-C6-C7 -131°; C6-C7-C8-C9 124°; C7-C8-C9-C10 -70°; C8-C9-C10-C11 -76°", "energy_above_the_lowest_kcal_per_mol": 0.00}
{"conformer": "2", "shape": "C1-S2-C5-C6 66°; S2-C5-C6-C7 -115°; C6-C7-C8-C9 -95°; C7-C8-C9-C10 69°; C8-C9-C10-C11 82°", "energy_above_the_lowest_kcal_per_mol": 0.71}
{"conformer": "3", "shape": "C1-S2-C5-C6 54°; S2-C5-C6-C7 85°; C6-C7-C8-C9 -117°; C7-C8-C9-C10 176°; C8-C9-C10-C11 95°", "energy_above_the_lowest_kcal_per_mol": 1.02}
{"conformer": "4", "shape": "C1-S2-C5-C6 177°; S2-C5-C6-C7 94°; C6-C7-C8-C9 96°; C7-C8-C9-C10 -71°; C8-C9-C10-C11 94°", "energy_above_the_lowest_kcal_per_mol": 1.26}

CS(=O)(=O)C/C=C\CCl

{"conformer": "1", "shape": "C1-S2-C5-C6 -65°; S2-C5-C6-C7 118°; C6-C7-C8-Cl9 -103°", "energy_above_the_lowest_kcal_per_mol": 0.00}
{"conformer": "2", "shape": "C1-S2-C5-C6 57°; S2-C5-C6-C7 80°; C6-C7-C8-Cl9 125°", "energy_above_the_lowest_kcal_per_mol": 0.30}
{"conformer": "3", "shape": "C1-S2-C5-C6 -175°; S2-C5-C6-C7 -87°; C6-C7-C8-Cl9 -116°", "energy_above_the_lowest_kcal_per_mol": 0.62}
{"conformer": "4", "shape": "C1-S2-C5-C6 -67°; S2-C5-C6-C7 115°; C6-C7-C8-Cl9 109°", "energy_above_the_lowest_kcal_per_mol": 1.12}
{"conformer": "5", "shape": "C1-S2-C5-C6 51°; S2-C5-C6-C7 82°; C6-C7-C8-Cl9 -130°", "energy_above_the_lowest_kcal_per_mol": 1.79}

CS(=O)(=O)C/C=C/CP(=O)(O)O

{"conformer": "1", "shape": "C1-S2-C5-C6 65°; S2-C5-C6-C7 93°; C6-C7-C8-P9 103°; C7-C8-P9-O10 71°; C8-P9-O11-H22 78°; hydrogen bond O11-H···O4 1.86 Å", "energy_above_the_lowest_kcal_per_mol": 0.00}
{"conformer": "2", "shape": "C1-S2-C5-C6 -168°; S2-C5-C6-C7 101°; C6-C7-C8-P9 102°; C7-C8-P9-O10 67°; C8-P9-O11-H22 76°; hydrogen bond O11-H···O3 1.88 Å", "energy_above_the_lowest_kcal_per_mol": 0.07}
{"conformer": "3", "shape": "C1-S2-C5-C6 -168°; S2-C5-C6-C7 99°; C6-C7-C8-P9 101°; C7-C8-P9-O10 -179°; C8-P9-O11-H22 147°; hydrogen bond O12-H···O3 1.88 Å", "energy_above_the_lowest_kcal_per_mol": 0.63}
{"conformer": "4", "shape": "C1-S2-C5-C6 -60°; S2-C5-C6-C7 116°; C6-C7-C8-P9 105°; C7-C8-P9-O10 -53°; C8-P9-O11-H22 -159°", "energy_above_the_lowest_kcal_per_mol": 1.91}
{"conformer": "5", "shape": "C1-S2-C5-C6 67°; S2-C5-C6-C7 -116°; C6-C7-C8-P9 115°; C7-C8-P9-O10 52°; C8-P9-O11-H22 116°", "energy_above_the_lowest_kcal_per_mol": 3.32}

CS(=O)(=O)C/C=C\CP(=O)(O)O

{"conformer": "1", "shape": "C1-S2-C5-C6 -159°; S2-C5-C6-C7 111°; C6-C7-C8-P9 -62°; C7-C8-P9-O10 87°; C8-P9-O11-H22 -160°; hydrogen bond O12-H···O3 1.76 Å", "energy_above_the_lowest_kcal_per_mol": 0.00}
{"conformer": "2", "shape": "C1-S2-C5-C6 45°; S2-C5-C6-C7 85°; C6-C7-C8-P9 -120°; C7-C8-P9-O10 -63°; C8-P9-O11-H22 36°; hydrogen bond O11-H···O4 1.75 Å", "energy_above_the_lowest_kcal_per_mol": 2.96}
{"conformer": "3", "shape": "C1-S2-C5-C6 -177°; S2-C5-C6-C7 -93°; C6-C7-C8-P9 118°; C7-C8-P9-O10 -177°; C8-P9-O11-H22 120°; hydrogen bond O12-H···O3 1.78 Å", "energy_above_the_lowest_kcal_per_mol": 3.75}
{"conformer": "4", "shape": "C1-S2-C5-C6 66°; S2-C5-C6-C7 -138°; C6-C7-C8-P9 86°; C7-C8-P9-O10 -63°; C8-P9-O11-H22 150°", "energy_above_the_lowest_kcal_per_mol": 5.43}

CS(=O)(=O)C/C=C\C[N+](=O)[O-]

{"conformer": "1", "shape": "C1-S2-C5-C6 -68°; S2-C5-C6-C7 129°; C6-C7-C8-N9 -93°; C7-C8-N9-O10 -91°", "energy_above_the_lowest_kcal_per_mol": 0.00}
{"conformer": "2", "shape": "C1-S2-C5-C6 176°; S2-C5-C6-C7 90°; C6-C7-C8-N9 91°; C7-C8-N9-O10 -86°", "energy_above_the_lowest_kcal_per_mol": 0.15}
{"conformer": "3", "shape": "C1-S2-C5-C6 57°; S2-C5-C6-C7 81°; C6-C7-C8-N9 117°; C7-C8-N9-O10 82°", "energy_above_the_lowest_kcal_per_mol": 0.65}

CSC/C=C\CBr

{"conformer": "1", "shape": "C1-S2-C3-C4 -66°; S2-C3-C4-C5 114°; C4-C5-C6-Br7 -115°", "energy_above_the_lowest_kcal_per_mol": 0.00}
{"conformer": "2", "shape": "C1-S2-C3-C4 -67°; S2-C3-C4-C5 110°; C4-C5-C6-Br7 106°", "energy_above_the_lowest_kcal_per_mol": 0.48}
{"conformer": "3", "shape": "C1-S2-C3-C4 -175°; S2-C3-C4-C5 -88°; C4-C5-C6-Br7 -101°", "energy_above_the_lowest_kcal_per_mol": 1.39}
{"conformer": "4", "shape": "C1-S2-C3-C4 58°; S2-C3-C4-C5 82°; C4-C5-C6-Br7 99°", "energy_above_the_lowest_kcal_per_mol": 1.80}
{"conformer": "5", "shape": "C1-S2-C3-C4 -169°; S2-C3-C4-C5 -110°; C4-C5-C6-Br7 115°", "energy_above_the_lowest_kcal_per_mol": 2.47}